# Computed heats of reaction (gas phase, 298.15 K, from a machine-learned potential, ±0.03 eV)

| reaction | type | reaction enthalpy (eV) |
| --- | --- | --- |
| Fc1ccc(CCCl)cc1 + chlorine, ClCl = Fc1ccc(CCCl)c(Cl)c1 + hydrogen chloride, Cl | chlorination of the aromatic ring | -1.267 |
| Fc1ccc(CCCl)cc1 + chlorine, ClCl = Fc1ccc(CC(Cl)Cl)cc1 + hydrogen chloride, Cl | chlorination of a saturated carbon | -1.178 |